Computed geometry of CO[C@@H]1[C@H](S(=O)(=O)c2nccnn2)CS[C@]1(C#N)C(C)=O, C11H12N4O4S2 (isolated molecules, Å, at the energy minimum)

Rotational constants (GHz): 0.559, 0.177, 0.159

33
CO[C@@H]1[C@H](S(=O)(=O)c2nccnn2)CS[C@]1(C#N)C(C)=O
H 2.885 -3.228 -4.763
N 3.283 -2.048 -1.657
H -3.533 3.065 1.089
C -2.804 2.763 1.841
H 4.523 -3.205 -2.825
H -0.705 -0.808 1.572
S -2.038 1.519 -0.913
H 1.117 -0.000 2.906
C -2.688 1.273 1.877
C 2.670 -2.706 -3.843
S 1.695 -0.528 -0.187
C 2.090 -1.449 -1.683
N 1.507 -2.076 -3.790
H 0.897 1.716 3.318
O -2.955 0.603 2.843
C -2.146 0.527 0.625
C -0.688 0.096 0.962
H -0.439 0.568 3.579
O 2.488 0.660 -0.233
H -1.848 3.195 1.550
C 3.572 -2.693 -2.771
O -0.041 1.151 1.622
N -3.564 -1.626 0.162
H 0.353 1.923 -0.887
C -0.041 -0.138 -0.401
H -3.109 3.112 2.822
N 1.206 -1.421 -2.662
H -0.494 -1.012 -0.874
H -0.155 0.932 -2.285
C -2.958 -0.665 0.381
C -0.288 1.113 -1.223
O 1.802 -1.442 0.908
C 0.406 0.825 2.939